Relaxed molecules, calculated positions (Å). Atoms in no particular order

Positions:
H1 2.673 -2.835 -1.109
H2 -2.567 -0.349 0.029
H3 -1.547 1.835 -0.735
H4 3.106 -0.599 -0.311
O5 0.390 0.344 0.433
H6 -1.878 2.754 0.754
C7 -1.612 1.784 0.347
Si8 2.149 -1.715 -0.307
S9 -2.944 0.652 0.831
C10 0.544 -1.173 -1.141
H11 0.146 -1.645 -2.033
C12 -0.303 1.399 0.978
N13 -0.198 -0.217 -0.729
H14 1.861 -2.165 1.062
O15 0.177 1.932 1.933

SMILES: O=C(CS)O/N=C\[SiH3]

---

Positions:
H1 0.831 -0.442 -2.326
C2 -2.117 0.340 -0.076
H3 -1.038 -1.342 0.191
H4 -2.149 1.185 -0.753
H5 0.180 1.173 -0.562
Cl6 -2.076 1.121 1.596
H7 2.093 0.810 2.221
N8 -1.031 -0.502 -0.374
C9 0.891 -0.015 1.059
O10 0.711 -0.957 1.786
O11 1.722 0.999 1.350
H12 1.311 -1.614 -1.094
C13 1.226 -0.552 -1.320
C14 0.281 0.114 -0.325
H15 2.217 -0.104 -1.272
H16 -3.049 -0.212 -0.099

SMILES: C[C@@H](NCCl)C(=O)O

---

Positions:
C1 2.966 -0.469 -0.294
C2 -1.091 0.488 -1.201
C3 1.539 -0.161 -0.638
H4 -2.803 -1.038 0.207
H5 -1.601 -1.692 1.340
C6 -0.071 0.961 -2.016
H7 -1.743 1.036 3.386
H8 0.760 -1.255 1.034
C9 -0.804 -0.319 -0.101
H10 -2.120 0.743 -1.417
H11 -0.305 1.581 -2.869
F12 3.482 0.453 0.533
F13 3.749 -0.498 -1.378
C14 -1.918 -0.807 0.793
C15 -2.294 0.276 1.771
O16 -3.186 1.068 1.620
H17 2.051 0.997 -2.370
C18 0.521 -0.636 0.181
F19 3.090 -1.650 0.321
O20 -1.474 0.286 2.840
C21 1.252 0.638 -1.739

SMILES: O=C(O)Cc1cccc(C(F)(F)F)c1

---

Positions:
C1 0.994 -0.267 -0.627
H2 0.075 1.671 -0.212
H3 2.574 1.268 -0.642
H4 0.865 -1.331 -0.470
C5 2.339 0.243 -0.902
H6 -1.900 -0.436 2.525
H7 -3.253 -0.556 0.051
O8 -3.226 -0.691 1.002
C9 -1.014 0.154 0.720
C10 -0.028 0.608 -0.014
C11 -1.991 -0.312 1.457
O12 1.391 0.094 -1.957
H13 3.172 -0.447 -0.930

SMILES: OC=C=C[C@@H]1CO1

---

Positions:
H1 -3.210 1.206 0.272
H2 3.816 2.699 -0.125
C3 2.083 -0.104 0.630
H4 -0.359 1.348 -2.642
O5 4.308 0.653 1.264
H6 4.392 -1.414 1.423
H7 -1.895 2.388 0.368
C8 4.448 -0.518 2.043
C9 -0.489 1.635 -1.598
N10 -1.664 0.950 -1.097
C11 -2.685 -1.294 -1.142
C12 -3.834 -3.118 0.364
H13 3.682 -0.570 2.820
C14 2.997 1.996 -0.125
C15 3.129 0.813 0.605
H16 -1.662 0.758 1.020
H17 -2.859 -2.136 -1.796
C18 -2.003 -0.238 -1.653
C19 -2.130 1.337 0.220
H20 -1.663 -0.333 -2.680
H21 2.150 -1.020 1.195
S22 -2.987 -1.550 0.576
C23 1.826 2.251 -0.817
H24 1.730 3.179 -1.369
H25 -4.755 -2.958 -0.194
H26 -3.169 -3.803 -0.158
O27 -1.682 -1.862 1.228
C28 0.770 1.336 -0.810
C29 0.912 0.164 -0.080
H30 0.107 -0.559 -0.025
H31 -4.053 -3.491 1.360
H32 -0.677 2.712 -1.579
H33 5.428 -0.456 2.503

SMILES: COc1ccc(CN(C)/C=C\[S@@](C)=O)cc1

---

Positions:
H1 1.697 -2.340 -0.867
H2 -0.403 2.873 1.825
N3 0.726 -3.689 -3.926
C4 1.058 -1.529 -1.185
C5 -0.454 0.945 3.615
C6 -0.136 1.845 0.036
C7 0.591 -2.754 -3.254
C8 -0.377 0.771 2.285
C9 0.418 -1.600 -2.422
H10 -1.160 1.394 -2.384
H11 1.413 -0.348 0.559
C12 -0.543 0.572 -2.045
H13 -0.416 -0.230 1.873
C14 0.065 0.647 -0.787
C15 -0.381 -0.539 -2.856
H16 -0.864 -0.592 -3.821
H17 -0.421 1.941 4.039
C18 0.883 -0.414 -0.380
C19 -0.288 1.894 1.375
S20 -0.606 -0.293 4.832
H21 -0.611 -1.336 3.994
H22 -0.192 2.780 -0.508

SMILES: N#Cc1ccc(/C=C\C=C\S)cc1